# Bond dissociation enthalpy by substituent, calculated (isolated molecules, 298.15 K, ±2 kJ/mol)

substituent	molecule	product	bond dissociation enthalpy (kJ/mol)
mercapto	O=C(NCS)NCBr	O=C([N]CS)NCBr + [H]	429
cyclopropyl	O=C(NCBr)NCC1CC1	O=C([N]CC1CC1)NCBr + [H]	434
benzyl	O=C(NCBr)NCCc1ccccc1	O=C([N]CCc1ccccc1)NCBr + [H]	437
ethynyl	C#CCNC(=O)NCBr	C#CC[N]C(=O)NCBr + [H]	439
methoxy	COCNC(=O)NCBr	COC[N]C(=O)NCBr + [H]	441

substituent	molecule	product	bond dissociation enthalpy (kJ/mol)
4-methoxyphenyl	COCOCc1ccc(OC)cc1	COC[O] + [CH2]c1ccc(OC)cc1	302
carboxy	COCOCC(=O)O	COC[O] + [CH2]C(=O)O	330
cyclopropyl	COCOCC1CC1	COC[O] + [CH2]C1CC1	346
acetoxy	COCOCOC(C)=O	COC[O] + [CH2]OC(C)=O	365
methoxy	COCOCOC	[CH2]OC + COC[O]	367